## Deprotonation enthalpies of C#CC=C(CC(C)=O)C1CC1 (computed, isolated molecules, 298.15 K, machine-learned potential, ±2 kJ/mol)

ion formed: atom | deprotonation enthalpy (kJ/mol)
C#CC=C([CH-]C(C)=O)C1CC1: C | 1461
C#CC=C(CC([CH2-])=O)C1CC1: C | 1511
[C-]#CC=C(CC(C)=O)C1CC1: C | 1531